## Reaction energies, calculated (gas phase, 298.15 K, ±0.7 kcal/mol)

reaction,reaction enthalpy (kcal/mol),Gibbs energy of reaction (kcal/mol)
CSC[SiH2]CCO + ClCl (chlorine) = CSC(Cl)[SiH2]CCO + Cl (hydrogen chloride),-27.1,-27.1
CSC[SiH2]CCO + OO (hydrogen peroxide) = CS(=O)C[SiH2]CCO + O (water),-56.3,-53.8
CC(c1ccccc1)c1cccs1 + ClCl (chlorine) = ClCC(c1ccccc1)c1cccs1 + Cl (hydrogen chloride),-28.3,-27.8
CC(c1ccccc1)c1cccs1 + C (methane) = CC (ethane) + c1ccc(Cc2cccs2)cc1 (2-benzylthiophene),3.2,2.0
C#CCCOCOCB(O)O + ClCl (chlorine) = C#CC(Cl)COCOCB(O)O + Cl (hydrogen chloride),-26.1,-25.2
C#CCCOCOCB(O)O + [H][H] (hydrogen) = C=CCCOCOCB(O)O,-40.2,-31.9
C=COC(C=C)c1cccs1 + C (methane) = C=C (ethylene) + C=COC(C)c1cccs1,3.1,2.2
C=COC(C=C)c1cccs1 + [H][H] (hydrogen) = C=CC(OCC)c1cccs1,-27.8,-20.0
C=CC(OC=CCOC)C(=O)OC + BrBr (bromine) = COCC=COC(C(=O)OC)C(Br)CBr,-28.3,-16.9
C=CC(OC=CCOC)C(=O)OC + Cl (hydrogen chloride) = COCC=COC(CCCl)C(=O)OC,-15.8,-4.6
CC(=O)ONCc1ccc(C(F)(F)F)cc1 + C (methane) = CC (ethane) + O=CONCc1ccc(C(F)(F)F)cc1,10.9,10.4
CC(=O)ONCc1ccc(C(F)(F)F)cc1 + O[N+](=O)[O-] (nitric acid) = CC(=O)ONCc1ccc(C(F)(F)F)c([N+](=O)[O-])c1 + O (water),-21.7,-20.1
CC(C)(C)c1cc(CN)no1 + O[N+](=O)[O-] (nitric acid) = CC(C)(C)c1onc(CN)c1[N+](=O)[O-] + O (water),-24.6,-22.0
CC(C)(C)c1cc(CN)no1 + ClCl (chlorine) = CC(C)(CCl)c1cc(CN)no1 + Cl (hydrogen chloride),-28.0,-27.3